# Bond dissociation enthalpies, computed (isolated molecules, 298.15 K, ±1.6 kJ/mol)

## SCC1CO1

| bond | radicals formed | bond dissociation enthalpy (kJ/mol) |
| --- | --- | --- |
| C-H | SCC1[CH]O1 + [H] (hydrogen atom) | 434 |
| C-H | SC[C]1CO1 + [H] (hydrogen atom) | 424 |
| C-H | S[CH]C1CO1 + [H] (hydrogen atom) | 382 |
| C-C | [CH2]S + [CH]1CO1 | 378 |
| S-H | [S]CC1CO1 + [H] (hydrogen atom) | 367 |
| C-S | [SH] (sulfanyl radical) + [CH2]C1CO1 | 304 |

## SCCCl

| bond | radicals formed | bond dissociation enthalpy (kJ/mol) |
| --- | --- | --- |
| C-H | SC[CH]Cl + [H] (hydrogen atom) | 405 |
| C-H | S[CH]CCl + [H] (hydrogen atom) | 390 |
| S-H | [S]CCCl + [H] (hydrogen atom) | 365 |
| C-Cl | [CH2]CS + [Cl] (chlorine atom) | 351 |
| C-C | [CH2]S + [CH2]Cl | 345 |
| C-S | [SH] (sulfanyl radical) + [CH2]CCl | 311 |

## SCCl

| bond | radicals formed | bond dissociation enthalpy (kJ/mol) |
| --- | --- | --- |
| C-H | S[CH]Cl + [H] (hydrogen atom) | 390 |
| S-H | [S]CCl + [H] (hydrogen atom) | 366 |
| C-Cl | [CH2]S + [Cl] (chlorine atom) | 318 |
| C-S | [SH] (sulfanyl radical) + [CH2]Cl | 297 |

## SCOc1ccccc1

| bond | radicals formed | bond dissociation enthalpy (kJ/mol) |
| --- | --- | --- |
| C-H | SCOc1cc[c]cc1 + [H] (hydrogen atom) | 476 |
| C-H | SCOc1c[c]ccc1 + [H] (hydrogen atom) | 471 |
| C-H | SCOc1[c]cccc1 + [H] (hydrogen atom) | 468 |
| C-O | [O]CS + [c]1ccccc1 (phenyl radical) | 419 |
| C-H | S[CH]Oc1ccccc1 + [H] (hydrogen atom) | 392 |
| S-H | [S]COc1ccccc1 + [H] (hydrogen atom) | 364 |
| C-S | [SH] (sulfanyl radical) + [CH2]Oc1ccccc1 | 301 |
| C-O | [CH2]S + [O]c1ccccc1 (phenoxy radical) | 251 |

## SCS

| bond | radicals formed | bond dissociation enthalpy (kJ/mol) |
| --- | --- | --- |
| C-H | S[CH]S + [H] (hydrogen atom) | 379 |
| S-H | [S]CS + [H] (hydrogen atom) | 362 |
| C-S | [SH] (sulfanyl radical) + [CH2]S | 282 |

## SCc1ccncc1

| bond | radicals formed | bond dissociation enthalpy (kJ/mol) |
| --- | --- | --- |
| C-H | SCc1[c]cncc1 + [H] (hydrogen atom) | 475 |
| C-H | SCc1c[c]ncc1 + [H] (hydrogen atom) | 448 |
| C-C | [CH2]S + [c]1ccncc1 | 401 |
| S-H | [S]Cc1ccncc1 + [H] (hydrogen atom) | 367 |
| C-H | S[CH]c1ccncc1 + [H] (hydrogen atom) | 351 |
| C-S | [SH] (sulfanyl radical) + [CH2]c1ccncc1 | 263 |